Calculated conformers of O/C(=C/c1ccccc1)COC(F)(F)F (gas phase, atoms numbered as in the SMILES, hydrogens last, ±0.4 kJ/mol):

{"conformer": "1", "shape": "H16-O1-C2-C3 -157°; C2-C3-C4-C5 43°; O1-C2-C10-O11 -42°; C2-C10-O11-C12 170°; C10-O11-C12-F13 -62°; hydrogen bond O1-H···O11 2.10 Å", "relative_energy_kj_per_mol": 0.0}
{"conformer": "2", "shape": "H16-O1-C2-C3 8°; C2-C3-C4-C5 40°; O1-C2-C10-O11 80°; C2-C10-O11-C12 -177°; C10-O11-C12-F13 -61°", "relative_energy_kj_per_mol": 0.1}
{"conformer": "3", "shape": "H16-O1-C2-C3 -7°; C2-C3-C4-C5 141°; O1-C2-C10-O11 -81°; C2-C10-O11-C12 -180°; C10-O11-C12-F13 61°", "relative_energy_kj_per_mol": 0.1}
{"conformer": "4", "shape": "H16-O1-C2-C3 163°; C2-C3-C4-C5 54°; O1-C2-C10-O11 46°; C2-C10-O11-C12 88°; C10-O11-C12-F13 60°; hydrogen bond O1-H···O11 2.23 Å", "relative_energy_kj_per_mol": 4.0}